Effects of one substituent (calculated, gas phase, 298.15 K, machine-learned potential, ±0.5 kcal/mol)

Bond dissociation enthalpy:

substituent: molecule | product | bond dissociation enthalpy (kcal/mol)
vinyl: C=CCOC(=S)CC#N | C=C[CH]OC(=S)CC#N + [H] | 84.3
ethyl: CCCOC(=S)CC#N | CC[CH]OC(=S)CC#N + [H] | 98.4
fluoro: N#CCC(=S)OCF | N#CCC(=S)O[CH]F + [H] | 101.5
oxiranyl: N#CCC(=S)OCC1CO1 | N#CCC(=S)O[CH]C1CO1 + [H] | 96.0
methylthio: CSCOC(=S)CC#N | CS[CH]OC(=S)CC#N + [H] | 94.3
H: COC(=S)CC#N | [CH2]OC(=S)CC#N + [H] | 99.9
chloro: N#CCC(=S)OCCl | N#CCC(=S)O[CH]Cl + [H] | 98.6
chloromethyl: N#CCC(=S)OCCCl | N#CCC(=S)O[CH]CCl + [H] | 97.1
tert-butyl: CC(C)(C)COC(=S)CC#N | CC(C)(C)[CH]OC(=S)CC#N + [H] | 98.9
hydroxy: N#CCC(=S)OCO | N#CCC(=S)O[CH]O + [H] | 98.9

Proton affinity:

substituent: molecule | product | proton affinity (kcal/mol)
phenyl: CCNS(=O)(=O)c1cccc(-c2ccccc2)c1 | CCNS(=O)(=[OH+])c1cccc(-c2ccccc2)c1 | 201.4
ethyl: CCNS(=O)(=O)c1cccc(CC)c1 | CCNS(=O)(=[OH+])c1cccc(CC)c1 | 201.6
acetoxy: CCNS(=O)(=O)c1cccc(OC(C)=O)c1 | CCNS(=O)(=[OH+])c1cccc(OC(C)=O)c1 | 200.0
tert-butyl: CCNS(=O)(=O)c1cccc(C(C)(C)C)c1 | CCNS(=O)(=[OH+])c1cccc(C(C)(C)C)c1 | 202.4
dimethylamino: CCNS(=O)(=O)c1cccc(N(C)C)c1 | CCNS(=O)(=[OH+])c1cccc(N(C)C)c1 | 205.3
acetyl: CCNS(=O)(=O)c1cccc(C(C)=O)c1 | CCNS(=O)(=[OH+])c1cccc(C(C)=O)c1 | 198.5
hydroxy: CCNS(=O)(=O)c1cccc(O)c1 | CCNS(=O)(=[OH+])c1cccc(O)c1 | 199.8
bromo: CCNS(=O)(=O)c1cccc(Br)c1 | CCNS(=O)(=[OH+])c1cccc(Br)c1 | 196.9
trifluoromethyl: CCNS(=O)(=O)c1cccc(C(F)(F)F)c1 | CCNS(=O)(=[OH+])c1cccc(C(F)(F)F)c1 | 194.3
amino: CCNS(=O)(=O)c1cccc(N)c1 | CCNS(=O)(=[OH+])c1cccc(N)c1 | 202.7
ethynyl: C#Cc1cccc(S(=O)(=O)NCC)c1 | C#Cc1cccc(S(=O)(=[OH+])NCC)c1 | 198.7
methoxycarbonyl: CCNS(=O)(=O)c1cccc(C(=O)OC)c1 | CCNS(=O)(=[OH+])c1cccc(C(=O)OC)c1 | 199.3
formyl: CCNS(=O)(=O)c1cccc(C=O)c1 | CCNS(=O)(=[OH+])c1cccc(C=O)c1 | 196.0
fluoro: CCNS(=O)(=O)c1cccc(F)c1 | CCNS(=O)(=[OH+])c1cccc(F)c1 | 196.2
isopropyl: CCNS(=O)(=O)c1cccc(C(C)C)c1 | CCNS(=O)(=[OH+])c1cccc(C(C)C)c1 | 201.7
cyano: CCNS(=O)(=O)c1cccc(C#N)c1 | CCNS(=O)(=[OH+])c1cccc(C#N)c1 | 192.0
chloro: CCNS(=O)(=O)c1cccc(Cl)c1 | CCNS(=O)(=[OH+])c1cccc(Cl)c1 | 196.7
nitro: CCNS(=O)(=O)c1cccc([N+](=O)[O-])c1 | CCNS(=O)(=[OH+])c1cccc([N+](=O)[O-])c1 | 192.0
cyclopropyl: CCNS(=O)(=O)c1cccc(C2CC2)c1 | CCNS(=O)(=[OH+])c1cccc(C2CC2)c1 | 200.4
H: CCNS(=O)(=O)c1ccccc1 | CCNS(=O)(=[OH+])c1ccccc1 | 199.7

hydroxy: Nc1cccc(C(=O)NCO)c1 | Nc1cccc(C(=[OH+])NCO)c1 | 216.0
ethyl: CCCNC(=O)c1cccc(N)c1 | CCCNC(=[OH+])c1cccc(N)c1 | 222.6
bromo: Nc1cccc(C(=O)NCBr)c1 | Nc1cccc(C(=[OH+])NCBr)c1 | 213.6
isopropyl: CC(C)CNC(=O)c1cccc(N)c1 | CC(C)CNC(=[OH+])c1cccc(N)c1 | 223.0
mercapto: Nc1cccc(C(=O)NCS)c1 | Nc1cccc(C(=[OH+])NCS)c1 | 216.5
chloro: Nc1cccc(C(=O)NCCl)c1 | Nc1cccc(C(=[OH+])NCCl)c1 | 213.3
dimethylamino: CN(C)CNC(=O)c1cccc(N)c1 | CN(C)CNC(=[OH+])c1cccc(N)c1 | 230.7
formyl: Nc1cccc(C(=O)NCC=O)c1 | Nc1cccc(C(=[OH+])NCC=O)c1 | 218.9
trifluoromethyl: Nc1cccc(C(=O)NCC(F)(F)F)c1 | Nc1cccc(C(=[OH+])NCC(F)(F)F)c1 | 213.1
acetoxy: CC(=O)OCNC(=O)c1cccc(N)c1 | CC(=O)OCNC(=[OH+])c1cccc(N)c1 | 222.7
fluoro: Nc1cccc(C(=O)NCF)c1 | Nc1cccc(C(=[OH+])NCF)c1 | 212.5
amino: NCNC(=O)c1cccc(N)c1 | NCNC(=[OH+])c1cccc(N)c1 | 226.2
cyano: N#CCNC(=O)c1cccc(N)c1 | N#CCNC(=[OH+])c1cccc(N)c1 | 210.4
hydroxymethyl: Nc1cccc(C(=O)NCCO)c1 | Nc1cccc(C(=[OH+])NCCO)c1 | 223.1
nitro: Nc1cccc(C(=O)NC[N+](=O)[O-])c1 | Nc1cccc(C(=[OH+])NC[N+](=O)[O-])c1 | 208.1
methyl: CCNC(=O)c1cccc(N)c1 | CCNC(=[OH+])c1cccc(N)c1 | 221.9
H: CNC(=O)c1cccc(N)c1 | CNC(=[OH+])c1cccc(N)c1 | 220.8
ethynyl: C#CCNC(=O)c1cccc(N)c1 | C#CCNC(=[OH+])c1cccc(N)c1 | 218.6
acetyl: CC(=O)CNC(=O)c1cccc(N)c1 | CC(=O)CNC(=[OH+])c1cccc(N)c1 | 221.8
methylsulfonyl: CS(=O)(=O)CNC(=O)c1cccc(N)c1 | CS(=O)(=O)CNC(=[OH+])c1cccc(N)c1 | 215.7